Bond strengths (computed, isolated molecules, 298.15 K, from a machine-learned potential, ±0.6 kcal/mol)

O=C(Cc1ccco1)SCC1CC1

{"bond": "C-C", "radicals_formed": "O=[C]SCC1CC1 + [CH2]c1ccco1", "bond_dissociation_enthalpy_kcal_per_mol": 66.6}
{"bond": "C-C", "radicals_formed": "[CH2]C(=O)SCC1CC1 + [c]1ccco1", "bond_dissociation_enthalpy_kcal_per_mol": 106.3}
{"bond": "C-S", "radicals_formed": "O=[C]Cc1ccco1 + [S]CC1CC1", "bond_dissociation_enthalpy_kcal_per_mol": 77.2}
{"bond": "C-S", "radicals_formed": "O=C([S])Cc1ccco1 + [CH2]C1CC1", "bond_dissociation_enthalpy_kcal_per_mol": 73.8}
{"bond": "C-C", "radicals_formed": "[CH2]SC(=O)Cc1ccco1 + [CH]1CC1", "bond_dissociation_enthalpy_kcal_per_mol": 93.4}
{"bond": "C-H", "radicals_formed": "O=C([CH]c1ccco1)SCC1CC1 + [H]", "bond_dissociation_enthalpy_kcal_per_mol": 79.6}
{"bond": "C-H", "radicals_formed": "O=C(Cc1[c]cco1)SCC1CC1 + [H]", "bond_dissociation_enthalpy_kcal_per_mol": 120.1}
{"bond": "C-H", "radicals_formed": "O=C(Cc1c[c]co1)SCC1CC1 + [H]", "bond_dissociation_enthalpy_kcal_per_mol": 120.0}
{"bond": "C-H", "radicals_formed": "O=C(Cc1cc[c]o1)SCC1CC1 + [H]", "bond_dissociation_enthalpy_kcal_per_mol": 119.9}
{"bond": "C-H", "radicals_formed": "O=C(Cc1ccco1)S[CH]C1CC1 + [H]", "bond_dissociation_enthalpy_kcal_per_mol": 94.4}
{"bond": "C-H", "radicals_formed": "O=C(Cc1ccco1)SC[C]1CC1 + [H]", "bond_dissociation_enthalpy_kcal_per_mol": 107.8}
{"bond": "C-H", "radicals_formed": "O=C(Cc1ccco1)SCC1[CH]C1 + [H]", "bond_dissociation_enthalpy_kcal_per_mol": 109.0}

NC(=O)c1cccc(C=CCC(F)(F)F)c1

{"bond": "C-N", "radicals_formed": "[NH2] + O=[C]c1cccc(C=CCC(F)(F)F)c1", "bond_dissociation_enthalpy_kcal_per_mol": 98.3}
{"bond": "C-C", "radicals_formed": "N[C]=O + FC(F)(F)CC=Cc1c[c]ccc1", "bond_dissociation_enthalpy_kcal_per_mol": 100.5}
{"bond": "C-C", "radicals_formed": "NC(=O)c1c[c]ccc1 + [CH]=CCC(F)(F)F", "bond_dissociation_enthalpy_kcal_per_mol": 117.3}
{"bond": "C-C", "radicals_formed": "[CH]=Cc1cccc(C(N)=O)c1 + [CH2]C(F)(F)F", "bond_dissociation_enthalpy_kcal_per_mol": 103.8}
{"bond": "C-C", "radicals_formed": "[CH2]C=Cc1cccc(C(N)=O)c1 + F[C](F)F", "bond_dissociation_enthalpy_kcal_per_mol": 81.8}
{"bond": "C-F", "radicals_formed": "NC(=O)c1cccc(C=CC[C](F)F)c1 + [F]", "bond_dissociation_enthalpy_kcal_per_mol": 127.8}
{"bond": "N-H", "radicals_formed": "[NH]C(=O)c1cccc(C=CCC(F)(F)F)c1 + [H]", "bond_dissociation_enthalpy_kcal_per_mol": 110.6}
{"bond": "C-H", "radicals_formed": "NC(=O)c1[c]ccc(C=CCC(F)(F)F)c1 + [H]", "bond_dissociation_enthalpy_kcal_per_mol": 111.3}
{"bond": "C-H", "radicals_formed": "NC(=O)c1c[c]cc(C=CCC(F)(F)F)c1 + [H]", "bond_dissociation_enthalpy_kcal_per_mol": 113.0}
{"bond": "C-H", "radicals_formed": "NC(=O)c1cc[c]c(C=CCC(F)(F)F)c1 + [H]", "bond_dissociation_enthalpy_kcal_per_mol": 112.4}
{"bond": "C-H", "radicals_formed": "NC(=O)c1cccc([C]=CCC(F)(F)F)c1 + [H]", "bond_dissociation_enthalpy_kcal_per_mol": 104.5}
{"bond": "C-H", "radicals_formed": "NC(=O)c1cccc(C=[C]CC(F)(F)F)c1 + [H]", "bond_dissociation_enthalpy_kcal_per_mol": 109.8}
{"bond": "C-H", "radicals_formed": "NC(=O)c1cccc(C=C[CH]C(F)(F)F)c1 + [H]", "bond_dissociation_enthalpy_kcal_per_mol": 85.0}
{"bond": "C-H", "radicals_formed": "NC(=O)c1[c]c(C=CCC(F)(F)F)ccc1 + [H]", "bond_dissociation_enthalpy_kcal_per_mol": 110.6}

O=S(=O)(OCF)c1ccccc1

{"bond": "O-S", "radicals_formed": "O=[S](=O)c1ccccc1 + [O]CF", "bond_dissociation_enthalpy_kcal_per_mol": 74.8}
{"bond": "C-O", "radicals_formed": "[O]S(=O)(=O)c1ccccc1 + [CH2]F", "bond_dissociation_enthalpy_kcal_per_mol": 93.2}
{"bond": "C-F", "radicals_formed": "[CH2]OS(=O)(=O)c1ccccc1 + [F]", "bond_dissociation_enthalpy_kcal_per_mol": 116.2}
{"bond": "C-S", "radicals_formed": "O=[S](=O)OCF + [c]1ccccc1", "bond_dissociation_enthalpy_kcal_per_mol": 89.4}
{"bond": "C-H", "radicals_formed": "O=S(=O)(O[CH]F)c1ccccc1 + [H]", "bond_dissociation_enthalpy_kcal_per_mol": 102.2}
{"bond": "C-H", "radicals_formed": "O=S(=O)(OCF)c1[c]cccc1 + [H]", "bond_dissociation_enthalpy_kcal_per_mol": 115.0}
{"bond": "C-H", "radicals_formed": "O=S(=O)(OCF)c1c[c]ccc1 + [H]", "bond_dissociation_enthalpy_kcal_per_mol": 113.4}
{"bond": "C-H", "radicals_formed": "O=S(=O)(OCF)c1cc[c]cc1 + [H]", "bond_dissociation_enthalpy_kcal_per_mol": 113.1}